Conformers (computed, isolated molecules, atoms numbered as in the SMILES, hydrogens last, ±0.1 kcal/mol)

FC(F)(F)Oc1ccncc1OC(F)(F)F

conformer,shape,ΔE (kcal/mol)
1,F1-C2-O5-C6 -179°; C2-O5-C6-C7 -2°; C10-C11-O12-C13 86°; C11-O12-C13-F14 -65°,0.00
2,F1-C2-O5-C6 -61°; C2-O5-C6-C7 2°; C10-C11-O12-C13 1°; C11-O12-C13-F14 179°,1.13
3,F1-C2-O5-C6 -176°; C2-O5-C6-C7 -84°; C10-C11-O12-C13 4°; C11-O12-C13-F14 -63°,1.37
4,F1-C2-O5-C6 20°; C2-O5-C6-C7 -127°; C10-C11-O12-C13 -85°; C11-O12-C13-F14 -55°,1.98

Clc1ccc(CSCc2cccs2)cc1

conformer,shape,ΔE (kcal/mol)
1,C4-C5-C6-S7 -58°; C5-C6-S7-C8 -58°; C6-S7-C8-C9 -58°; S7-C8-C9-C10 131°,0.00
2,C4-C5-C6-S7 -61°; C5-C6-S7-C8 -60°; C6-S7-C8-C9 -59°; S7-C8-C9-C10 132°,0.00
3,C4-C5-C6-S7 -65°; C5-C6-S7-C8 -56°; C6-S7-C8-C9 -62°; S7-C8-C9-C10 -32°,0.62
4,C4-C5-C6-S7 52°; C5-C6-S7-C8 57°; C6-S7-C8-C9 -80°; S7-C8-C9-C10 124°,1.19
5,C4-C5-C6-S7 -89°; C5-C6-S7-C8 173°; C6-S7-C8-C9 -59°; S7-C8-C9-C10 129°,1.93

NN[C@H]1CN[C@](/N=C/c2nsc(C(O)(F)F)c2Cl)(C(F)(F)F)O1

conformer,shape,ΔE (kcal/mol)
1,H24-N1-N2-C3 29°; N1-N2-C3-C4 -167°; N5-C6-N7-C8 146°; N7-C8-C9-N10 -179°; S11-C12-C13-O14 1°,0.00
2,H24-N1-N2-C3 165°; N1-N2-C3-C4 -60°; N5-C6-N7-C8 -16°; N7-C8-C9-N10 172°; S11-C12-C13-O14 -2°,1.02
3,H24-N1-N2-C3 -158°; N1-N2-C3-C4 177°; N5-C6-N7-C8 120°; N7-C8-C9-N10 171°; S11-C12-C13-O14 116°,1.31
4,H24-N1-N2-C3 -87°; N1-N2-C3-C4 -175°; N5-C6-N7-C8 121°; N7-C8-C9-N10 6°; S11-C12-C13-O14 -119°,2.00